Bond lengths and angles (calculated, gas phase, atoms numbered as in the SMILES, hydrogens last)

**C=CCCN(C)/C=C\CN**

bond: length (Å)
C1=C2: 1.332
C2-C3: 1.495
C3-C4: 1.533
C4-N5: 1.452
N5-C6: 1.446
N5-C7: 1.383
C7=C8: 1.348
C8-C9: 1.503
C9-N10: 1.472

angle: value (degrees)
C1-C2-C3: 124.5
C2-C3-C4: 111.2
C3-C4-N5: 114.4
C4-N5-C6: 114.8
C4-N5-C7: 115.5
C6-N5-C7: 120.7
N5-C7-C8: 132.2
C7-C8-C9: 130.7
C8-C9-N10: 115.1

**C#C[C@@H]1N[C@H]1C(=C)C**

bond: length (Å)
C1#C2: 1.206
C2-C3: 1.439
C3-N4: 1.477
N4-C5: 1.460
C5-C6: 1.485
C6=C7: 1.333
C6-C8: 1.499
C5-C3: 1.495

angle: value (degrees)
C1-C2-C3: 179.0
C2-C3-N4: 119.2
C2-C3-C5: 119.6
N4-C3-C5: 58.9
C3-N4-C5: 61.2
N4-C5-C6: 118.1
N4-C5-C3: 60.0
C6-C5-C3: 120.3
C5-C6-C7: 121.6
C5-C6-C8: 114.8
C7-C6-C8: 123.6

**NNc1ccc(C(=O)O)cc1**

bond: length (Å)
N1-N2: 1.405
N2-C3: 1.386
C3:C4: 1.404
C4:C5: 1.378
C5:C6: 1.398
C6-C7: 1.474
C7=O8: 1.207
C7-O9: 1.352
C6:C10: 1.391
C10:C11: 1.389
C11:C3: 1.397

angle: value (degrees)
N1-N2-C3: 120.9
N2-C3-C4: 118.8
N2-C3-C11: 122.1
C4-C3-C11: 119.1
C3-C4-C5: 120.4
C4-C5-C6: 120.5
C5-C6-C7: 118.4
C5-C6-C10: 119.2
C7-C6-C10: 122.4
C6-C7-O8: 125.0
C6-C7-O9: 113.1
O8-C7-O9: 121.8
C6-C10-C11: 120.7
C10-C11-C3: 120.1

**Fc1cc2ccc(C(F)(F)F)cc2o1**

bond: length (Å)
F1-C2: 1.305
C2:C3: 1.346
C3:C4: 1.443
C4:C5: 1.395
C5:C6: 1.386
C6:C7: 1.400
C7-C8: 1.499
C8-F9: 1.342
C8-F10: 1.338
C8-F11: 1.337
C7:C12: 1.390
C12:C13: 1.378
C13:O14: 1.373
O14:C2: 1.347
C13:C4: 1.399

angle: value (degrees)
F1-C2-C3: 131.1
F1-C2-O14: 113.8
C3-C2-O14: 115.2
C2-C3-C4: 104.0
C3-C4-C5: 135.4
C3-C4-C13: 105.9
C5-C4-C13: 118.7
C4-C5-C6: 118.4
C5-C6-C7: 121.1
C6-C7-C8: 119.2
C6-C7-C12: 121.8
C8-C7-C12: 119.0
C7-C8-F9: 111.7
C7-C8-F10: 111.9

**C=CC[C@H]1CC[C@@H](CO)CC1**

bond: length (Å)
C1=C2: 1.332
C2-C3: 1.496
C3-C4: 1.536
C4-C5: 1.531
C5-C6: 1.526
C6-C7: 1.527
C7-C8: 1.513
C8-O9: 1.422
C7-C10: 1.526
C10-C11: 1.526
C11-C4: 1.530

angle: value (degrees)
C1-C2-C3: 124.8
C2-C3-C4: 112.7
C3-C4-C5: 112.5
C3-C4-C11: 111.6
C5-C4-C11: 109.7
C4-C5-C6: 112.4
C5-C6-C7: 111.6
C6-C7-C8: 110.4
C6-C7-C10: 110.6
C8-C7-C10: 111.6
C7-C8-O9: 108.7
C7-C10-C11: 111.3
C10-C11-C4: 112.6

**C=CC[C@H]1CC[C@H](CO)CC1**

bond: length (Å)
C1=C2: 1.332
C2-C3: 1.496
C3-C4: 1.530
C4-C5: 1.526
C5-C6: 1.525
C6-C7: 1.526
C7-C8: 1.513
C8-O9: 1.422
C7-C10: 1.525
C10-C11: 1.524
C11-C4: 1.526

angle: value (degrees)
C1-C2-C3: 124.8
C2-C3-C4: 113.4
C3-C4-C5: 111.8
C3-C4-C11: 110.9
C5-C4-C11: 110.0
C4-C5-C6: 111.8
C5-C6-C7: 111.5
C6-C7-C8: 110.5
C6-C7-C10: 110.2
C8-C7-C10: 111.7
C7-C8-O9: 108.7
C7-C10-C11: 111.4
C10-C11-C4: 112.0